A distorted molecule, calculated positions (Å), relaxed positions (Å), forces (eV/Å, ±0.009) and work on the way back, half of force times distance (eV). Atoms in the order of the SMILES, hydrogens last

C=CO[C@H](/C=C/O)[S@@](C)=O

atom x y z x0 y0 z0 Fx Fy Fz work
C1 -0.763 0.957 2.517 -0.763 0.977 2.582 -3.324 -0.381 4.696 0.149
C2 0.392 1.162 1.971 0.382 1.197 1.940 0.471 0.055 -1.797 0.026
O3 0.665 0.942 0.661 0.652 0.967 0.622 -0.332 -0.368 -1.422 0.025
C4 -0.425 0.611 -0.208 -0.437 0.650 -0.214 0.440 -0.340 -0.361 -0.008
C5 -0.727 -0.886 -0.314 -0.773 -0.796 -0.292 -2.982 3.100 -2.472 0.181
C6 -0.126 -1.805 0.361 -0.095 -1.731 0.372 2.685 3.281 1.269 0.170
O7 -0.268 -3.051 0.327 -0.331 -3.067 0.327 -2.295 -5.489 -1.019 0.116
S8 0.018 1.341 -1.908 0.012 1.326 -1.879 0.233 -0.741 0.922 0.018
C9 1.510 0.337 -2.171 1.489 0.344 -2.124 -0.164 -1.408 1.637 0.035
O10 -1.079 0.839 -2.766 -1.024 0.796 -2.801 0.091 -0.042 -0.262 0.008
H11 -1.682 0.449 2.101 -1.633 0.549 2.110 1.485 0.816 0.203 0.078
H12 -0.858 1.216 3.699 -0.816 1.225 3.629 0.264 -0.630 -3.105 0.111
H13 1.255 1.583 2.404 1.259 1.594 2.430 0.616 0.355 0.849 0.014
H14 -1.319 1.237 -0.034 -1.311 1.249 0.057 0.298 -0.463 0.440 0.018
H15 -1.579 -1.124 -1.034 -1.588 -1.052 -0.959 1.206 0.294 0.993 0.042
H16 0.705 -1.534 0.972 0.721 -1.494 1.038 0.447 0.343 0.626 0.031
H17 -1.053 -3.261 -0.238 -1.051 -3.237 -0.287 1.019 -0.056 0.664 -0.016
H18 1.221 -0.791 -2.079 1.224 -0.710 -2.085 0.468 2.033 -0.243 0.084
H19 2.235 0.599 -1.289 2.215 0.600 -1.356 -1.099 -0.319 -1.994 0.078
H20 1.809 0.575 -3.193 1.865 0.607 -3.109 0.475 -0.042 0.373 0.028

Sum of the work: 1.190 eV. Energy above the relaxed shape: 1.206 eV